Electron affinities of radicals, calculated (gas phase, 298.15 K, machine-learned potential, ±0.6 kcal/mol):

| radical | anion | electron affinity (kcal/mol) |
| --- | --- | --- |
| CC1c2c(c[nH]c2[O])CCC1(C=NO)C(F)(F)F | CC1c2c(c[nH]c2[O-])CCC1(C=NO)C(F)(F)F | 39.4 |
| CC1c2c(c[nH]c2O)CCC1(C=N[O])C(F)(F)F | CC1c2c(c[nH]c2O)CCC1(C=N[O-])C(F)(F)F | 45.0 |
| CC1C2=C(O)[N]C=C2CCC1(C=NO)C(F)(F)F | CC1c2c(c[n-]c2O)CCC1(C=NO)C(F)(F)F | 47.7 |
| [CH2]C(=O)OCNc1cccc(O)c1 | [CH2-]C(=O)OCNc1cccc(O)c1 | 48.5 |
| CC(=O)OC[N]c1cccc(O)c1 | CC(=O)OC[N-]c1cccc(O)c1 | 49.6 |
| C=C(C)[N]C(N)=O | C=C(C)[N-]C(N)=O | 50.8 |
| CC(=O)OCNc1cccc([O])c1 | CC(=O)OCNc1cccc([O-])c1 | 53.2 |
| O=[N+]([O-])c1cccc([N]CC2CC2)c1 | O=[N+]([O-])c1cccc([N-]CC2CC2)c1 | 54.2 |
| C=C(C)NC([NH])=O | C=C(C)NC([NH-])=O | 64.4 |